Conformers (calculated, gas phase, atoms numbered as in the SMILES, hydrogens last, ±0.1 kcal/mol):

CC(C)[C@@H](Cl)C(=O)[C@]1(NN)CCC[C@@H](Cl)S1:

conformer  shape                                                                                                                                                   ΔE (kcal/mol)
1          C1-C2-C4-Cl5 59°; C2-C4-C6-O7 -33°; C4-C6-C8-N9 168°; C6-C8-N9-N10 -60°; C8-N9-N10-H26 -153°; C6 on C8 equatorial; N9 on C8 axial; Cl15 on C14 axial    0.00
2          C1-C2-C4-Cl5 -53°; C2-C4-C6-O7 -75°; C4-C6-C8-N9 -61°; C6-C8-N9-N10 74°; C8-N9-N10-H26 84°; C6 on C8 equatorial; N9 on C8 axial; Cl15 on C14 axial      1.77
3          C1-C2-C4-Cl5 64°; C2-C4-C6-O7 101°; C4-C6-C8-N9 152°; C6-C8-N9-N10 -55°; C8-N9-N10-H26 92°; C6 on C8 equatorial; N9 on C8 axial; Cl15 on C14 axial      3.02
4          C1-C2-C4-Cl5 -178°; C2-C4-C6-O7 -44°; C4-C6-C8-N9 -176°; C6-C8-N9-N10 -73°; C8-N9-N10-H26 -41°; C6 on C8 equatorial; N9 on C8 axial; Cl15 on C14 axial  4.45
5          C1-C2-C4-Cl5 -61°; C2-C4-C6-O7 -101°; C4-C6-C8-N9 148°; C6-C8-N9-N10 -56°; C8-N9-N10-H26 -153°                                                          4.65

CC(C)[C@@H](Cl)C(=O)[C@]1(NN)CCC[C@H](Cl)S1:

conformer  shape                                                                                                                                                      ΔE (kcal/mol)
1          C1-C2-C4-Cl5 58°; C2-C4-C6-O7 -36°; C4-C6-C8-N9 173°; C6-C8-N9-N10 -65°; C8-N9-N10-H26 -156°; C6 on C8 equatorial; N9 on C8 axial; Cl15 on C14 equatorial  0.00
2          C1-C2-C4-Cl5 -55°; C2-C4-C6-O7 -86°; C4-C6-C8-N9 -156°; C6-C8-N9-N10 54°; C8-N9-N10-H26 152°; C6 on C8 equatorial; N9 on C8 axial; Cl15 on C14 equatorial  3.17
3          C1-C2-C4-Cl5 65°; C2-C4-C6-O7 -103°; C4-C6-C8-N9 148°; C6-C8-N9-N10 -57°; C8-N9-N10-H26 -153°                                                              3.75
4          C1-C2-C4-Cl5 59°; C2-C4-C6-O7 -30°; C4-C6-C8-N9 29°; C6-C8-N9-N10 -179°; C8-N9-N10-H26 -33°; C6 on C8 axial; N9 on C8 equatorial; Cl15 on C14 axial        5.61
5          C1-C2-C4-Cl5 60°; C2-C4-C6-O7 -39°; C4-C6-C8-N9 171°; C6-C8-N9-N10 -65°; C8-N9-N10-H26 -155°                                                               5.72

CC(C)[C@@H](Cl)COC(=O)/C(=N/O)c1ncns1:

conformer  shape                                                                                       ΔE (kcal/mol)
1          C1-C2-C4-Cl5 64°; C2-C4-C6-O7 55°; C4-C6-O7-C8 82°; C6-O7-C8-O9 3°; O7-C8-C10-N11 -99°      0.00
2          C1-C2-C4-Cl5 64°; C2-C4-C6-O7 -52°; C4-C6-O7-C8 175°; C6-O7-C8-O9 5°; O7-C8-C10-N11 -111°   1.09
3          C1-C2-C4-Cl5 -65°; C2-C4-C6-O7 166°; C4-C6-O7-C8 -81°; C6-O7-C8-O9 -8°; O7-C8-C10-N11 100°  1.12
4          C1-C2-C4-Cl5 -65°; C2-C4-C6-O7 57°; C4-C6-O7-C8 -177°; C6-O7-C8-O9 2°; O7-C8-C10-N11 -101°  1.45
5          C1-C2-C4-Cl5 166°; C2-C4-C6-O7 171°; C4-C6-O7-C8 -80°; C6-O7-C8-O9 3°; O7-C8-C10-N11 -101°  2.14

CC(C)[C@@H](Cl)COC(=O)/C(=N\O)c1ncns1:

conformer  shape                                                                                     ΔE (kcal/mol)
1          C1-C2-C4-Cl5 -62°; C2-C4-C6-O7 53°; C4-C6-O7-C8 79°; C6-O7-C8-O9 2°; O7-C8-C10-N11 -95°   0.00
2          C1-C2-C4-Cl5 -63°; C2-C4-C6-O7 51°; C4-C6-O7-C8 79°; C6-O7-C8-O9 -1°; O7-C8-C10-N11 89°   0.58
3          C1-C2-C4-Cl5 65°; C2-C4-C6-O7 77°; C4-C6-O7-C8 82°; C6-O7-C8-O9 1°; O7-C8-C10-N11 -90°    1.83
4          C1-C2-C4-Cl5 61°; C2-C4-C6-O7 176°; C4-C6-O7-C8 -81°; C6-O7-C8-O9 -4°; O7-C8-C10-N11 93°  2.04